Computed positions (nm) and forces (kJ/mol/nm, ±9), distorted molecules. Atoms in the order of the SMILES, hydrogens last

CC#C/C=C\C(=O)OCC:

Energy above the relaxed shape: 480.4 kJ/mol

atom x y z Fx Fy Fz
C1 0.0136 0.4449 0.0126 -2363 -909 -2976
C2 -0.0459 0.3237 -0.0569 16583 32598 15639
C3 -0.0897 0.2416 -0.0930 -15987 -34143 -14746
C4 -0.1379 0.1102 -0.1523 270 995 1399
C5 -0.1146 -0.0222 -0.1255 1818 4458 1076
C6 -0.0123 -0.0470 -0.0220 -2367 -4886 -208
O7 0.0405 0.0244 0.0539 1294 1079 616
O8 -0.0127 -0.1965 -0.0061 226 3495 -989
C9 0.0791 -0.2439 0.0866 921 421 1694
C10 0.0718 -0.3915 0.0740 -3 -1364 3693
H11 0.0867 0.4310 0.0800 2302 -1353 2289
H12 0.0582 0.5029 -0.0621 778 899 -1298
H13 -0.0545 0.5132 0.0565 -1231 116 399
H14 -0.2154 0.1291 -0.2194 -1104 143 -1205
H15 -0.1719 -0.0932 -0.1738 -561 -1519 -676
H16 0.0601 -0.2064 0.1913 -468 -509 -833
H17 0.1833 -0.2073 0.0757 -458 -75 -771
H18 -0.0274 -0.4333 0.1080 919 526 -730
H19 0.1031 -0.4289 -0.0175 88 -410 -1936
H20 0.1463 -0.4371 0.1457 -657 440 -437

CN(C)[C@@H]1CC[C@H](F)C1:

Energy above the relaxed shape: 35.4 kJ/mol

atom x y z Fx Fy Fz
C1 -0.0572 0.1692 -0.0980 1 20 -33
N2 -0.0646 0.0282 -0.1318 73 -102 68
C3 -0.2025 -0.0103 -0.1548 2177 -3332 4309
C4 0.0006 -0.0605 -0.0360 6 37 -13
C5 -0.0442 -0.0505 0.1120 -18 -1 -6
C6 0.0815 -0.0851 0.1914 3 4 9
C7 0.1916 -0.0176 0.1120 -32 12 3
F8 0.1853 0.1202 0.1377 8 -15 -4
C9 0.1542 -0.0422 -0.0330 30 24 -1
H10 0.0443 0.1971 -0.0710 -1 2 -4
H11 -0.1232 0.1973 -0.0148 -5 0 18
H12 -0.0870 0.2277 -0.1851 0 0 15
H13 -0.2662 0.0028 -0.0659 38 -70 81
H14 -0.2391 0.0435 -0.2252 -2329 3470 -4534
H15 -0.2071 -0.1148 -0.1853 25 -20 80
H16 -0.0212 -0.1615 -0.0712 4 -3 -1
H17 -0.0743 0.0517 0.1353 5 -1 -2
H18 -0.1282 -0.1159 0.1346 10 6 -1
H19 0.0796 -0.0519 0.2950 4 1 4
H20 0.0994 -0.1929 0.1902 2 -11 -1
H21 0.2923 -0.0491 0.1383 13 -2 5
H22 0.1872 0.0398 -0.0964 -9 -15 7
H23 0.2038 -0.1325 -0.0684 -2 0 3

C=C(C)C(=C)/C=C\C(N)=O:

Energy above the relaxed shape: 206.8 kJ/mol

atom x y z Fx Fy Fz
C1 -0.1321 -0.0683 -0.1524 -2017 -2963 -2470
C2 -0.1404 -0.0214 -0.0334 169 652 2667
C3 -0.2525 -0.0616 0.0630 -63 795 -73
C4 -0.0324 0.0685 0.0105 -3281 -1207 1676
C5 -0.0444 0.1115 0.1369 5263 2415 -2183
C6 0.0608 0.1135 -0.0874 -46 163 512
C7 0.1882 0.0845 -0.0831 4632 870 -158
C8 0.2690 -0.0011 0.0247 2354 5484 -1055
N9 0.2115 -0.1120 0.0469 -2550 -6606 2232
O10 0.3778 0.0421 0.0743 -2841 -1330 -1352
H11 -0.0628 -0.0683 -0.2263 2942 1505 -1334
H12 -0.1958 -0.1411 -0.1981 -1457 -403 699
H13 -0.3138 0.0313 0.0846 539 -1097 -24
H14 -0.3155 -0.1339 0.0086 156 215 540
H15 -0.2147 -0.1039 0.1611 -434 408 -1234
H16 0.0488 0.1792 0.1532 -2029 -853 1041
H17 -0.1145 0.0771 0.2025 -1382 -389 1677
H18 0.0144 0.1775 -0.1577 139 563 -996
H19 0.2656 0.1399 -0.1498 -1534 -1096 895
H20 0.2508 -0.1848 0.1153 -523 1885 -1373
H21 0.1143 -0.1391 0.0138 1965 987 314